Conformers (calculated, isolated molecules, atoms numbered as in the SMILES, hydrogens last, from a machine-learned potential, ±0.004 eV)

C[Si](C)(COC(F)(F)F)[C@H]1C[C@H](SC(F)(F)F)C[C@@H]1C=O

conformer	shape	energy above the lowest (eV)
1	C1-Si2-C4-O5 73°; Si2-C4-O5-C6 175°; C4-O5-C6-F7 180°; C1-Si2-C10-C11 -168°; C11-C12-S13-C14 168°	0.000
2	C1-Si2-C4-O5 62°; Si2-C4-O5-C6 177°; C4-O5-C6-F7 179°; C1-Si2-C10-C11 -168°; C11-C12-S13-C14 163°	0.012
3	C1-Si2-C4-O5 63°; Si2-C4-O5-C6 177°; C4-O5-C6-F7 -61°; C1-Si2-C10-C11 -167°; C11-C12-S13-C14 170°	0.012
4	C1-Si2-C4-O5 -174°; Si2-C4-O5-C6 174°; C4-O5-C6-F7 57°; C1-Si2-C10-C11 66°; C11-C12-S13-C14 162°	0.017
5	C1-Si2-C4-O5 56°; Si2-C4-O5-C6 177°; C4-O5-C6-F7 -61°; C1-Si2-C10-C11 -50°; C11-C12-S13-C14 171°	0.061

C[Si](C)(COC(F)(F)F)[C@H]1C[C@@H](SC(F)(F)F)C[C@H]1C=O

conformer	shape	energy above the lowest (eV)
1	C1-Si2-C4-O5 173°; Si2-C4-O5-C6 -176°; C4-O5-C6-F7 -60°; C1-Si2-C10-C11 -55°; C11-C12-S13-C14 -74°	0.000
2	C1-Si2-C4-O5 172°; Si2-C4-O5-C6 180°; C4-O5-C6-F7 -59°; C1-Si2-C10-C11 176°; C11-C12-S13-C14 -170°	0.007
3	C1-Si2-C4-O5 -65°; Si2-C4-O5-C6 178°; C4-O5-C6-F7 -61°; C1-Si2-C10-C11 -60°; C11-C12-S13-C14 -165°	0.015
4	C1-Si2-C4-O5 172°; Si2-C4-O5-C6 -177°; C4-O5-C6-F7 61°; C1-Si2-C10-C11 -58°; C11-C12-S13-C14 -172°	0.016
5	C1-Si2-C4-O5 -167°; Si2-C4-O5-C6 178°; C4-O5-C6-F7 58°; C1-Si2-C10-C11 -63°; C11-C12-S13-C14 -71°	0.023

C[Si](C)(COC(F)(F)F)[C@H]1C[C@@H](SC(F)(F)F)C[C@@H]1C=O

conformer	shape	energy above the lowest (eV)
1	C1-Si2-C4-O5 -54°; Si2-C4-O5-C6 177°; C4-O5-C6-F7 58°; C1-Si2-C10-C11 -59°; C11-C12-S13-C14 -70°	0.000
2	C1-Si2-C4-O5 70°; Si2-C4-O5-C6 176°; C4-O5-C6-F7 60°; C1-Si2-C10-C11 -170°; C11-C12-S13-C14 -172°	0.003
3	C1-Si2-C4-O5 177°; Si2-C4-O5-C6 177°; C4-O5-C6-F7 179°; C1-Si2-C10-C11 -180°; C11-C12-S13-C14 -176°	0.042
4	C1-Si2-C4-O5 60°; Si2-C4-O5-C6 179°; C4-O5-C6-F7 -60°; C1-Si2-C10-C11 -65°; C11-C12-S13-C14 -175°	0.049

C[Si](C)(COC(F)(F)F)C1CC1

conformer	shape	energy above the lowest (eV)
1	C1-Si2-C4-O5 61°; Si2-C4-O5-C6 179°; C4-O5-C6-F7 -61°; C1-Si2-C10-C11 -36°	0.000
2	C1-Si2-C4-O5 -59°; Si2-C4-O5-C6 -180°; C4-O5-C6-F7 -60°; C1-Si2-C10-C11 -156°	0.007
3	C1-Si2-C4-O5 177°; Si2-C4-O5-C6 179°; C4-O5-C6-F7 -60°; C1-Si2-C10-C11 -157°	0.013
4	C1-Si2-C4-O5 -57°; Si2-C4-O5-C6 -178°; C4-O5-C6-F7 -59°; C1-Si2-C10-C11 71°	0.015
5	C1-Si2-C4-O5 60°; Si2-C4-O5-C6 180°; C4-O5-C6-F7 -60°; C1-Si2-C10-C11 83°	0.034

C[Si](C)(COC(F)(F)F)N1CC[C@H]2CC[C@H]21

conformer	shape	energy above the lowest (eV)
1	C1-Si2-C4-O5 59°; Si2-C4-O5-C6 179°; C4-O5-C6-F7 -61°; C1-Si2-N10-C11 38°	0.000
2	C1-Si2-C4-O5 -62°; Si2-C4-O5-C6 -174°; C4-O5-C6-F7 -179°; C1-Si2-N10-C11 -180°	0.002
3	C1-Si2-C4-O5 178°; Si2-C4-O5-C6 -178°; C4-O5-C6-F7 60°; C1-Si2-N10-C11 -57°	0.003
4	C1-Si2-C4-O5 -57°; Si2-C4-O5-C6 -179°; C4-O5-C6-F7 61°; C1-Si2-N10-C11 -34°	0.034
5	C1-Si2-C4-O5 -59°; Si2-C4-O5-C6 -172°; C4-O5-C6-F7 62°; C1-Si2-N10-C11 -171°	0.075

C[Si](C)(COC(F)(F)F)N1CC[C@H]2CC[C@@H]21

conformer	shape	energy above the lowest (eV)
1	C1-Si2-C4-O5 179°; Si2-C4-O5-C6 -178°; C4-O5-C6-F7 61°; C1-Si2-N10-C11 168°	0.000
2	C1-Si2-C4-O5 -62°; Si2-C4-O5-C6 179°; C4-O5-C6-F7 60°; C1-Si2-N10-C11 168°	0.020
3	C1-Si2-C4-O5 -68°; Si2-C4-O5-C6 -175°; C4-O5-C6-F7 -179°; C1-Si2-N10-C11 45°	0.034
4	C1-Si2-C4-O5 67°; Si2-C4-O5-C6 176°; C4-O5-C6-F7 179°; C1-Si2-N10-C11 -180°	0.036
5	C1-Si2-C4-O5 55°; Si2-C4-O5-C6 177°; C4-O5-C6-F7 179°; C1-Si2-N10-C11 50°	0.041